Conformers of C=C/C=C\CC(F)(F)F (computed, isolated molecules, atoms numbered as in the SMILES, hydrogens last, ±0.4 kJ/mol)

conformer	shape	relative energy (kJ/mol)
1	C1-C2-C3-C4 179°; C3-C4-C5-C6 119°; C4-C5-C6-F7 176°	0.00
2	C1-C2-C3-C4 -47°; C3-C4-C5-C6 114°; C4-C5-C6-F7 -62°	9.53
3	C1-C2-C3-C4 42°; C3-C4-C5-C6 139°; C4-C5-C6-F7 60°	10.84
4	C1-C2-C3-C4 -180°; C3-C4-C5-C6 -1°; C4-C5-C6-F7 61°	19.34